## Calculated proton affinities of CCCc1cccc(NC(C)=O)c1 (gas phase, 298.15 K, ±0.6 kcal/mol)

ion formed	atom	proton affinity (kcal/mol)
CCCc1cccc(NC(C)=[OH+])c1	O	213.9